Computed conformers (isolated molecules, atoms numbered as in the SMILES, hydrogens last, from a machine-learned potential, ±0.004 eV):

C[C@@H]1COCN1[C@@](C)(/C=C/[C@@H]1Cc2ccccc2CS1)C(F)(F)F:

conformer,shape,energy above the lowest (eV)
1,C5-N6-C7-C8 57°; N6-C7-C9-C10 34°; C9-C10-C11-C12 -123°; N6-C7-C21-F22 -46°,0.000
2,C5-N6-C7-C8 177°; N6-C7-C9-C10 -24°; C9-C10-C11-C12 111°; N6-C7-C21-F22 -67°,0.005
3,C5-N6-C7-C8 177°; N6-C7-C9-C10 -24°; C9-C10-C11-C12 4°; N6-C7-C21-F22 55°,0.041
4,C5-N6-C7-C8 -180°; N6-C7-C9-C10 123°; C9-C10-C11-C12 -126°; N6-C7-C21-F22 176°,0.044
5,C5-N6-C7-C8 -56°; N6-C7-C9-C10 -12°; C9-C10-C11-C12 -128°; N6-C7-C21-F22 -70°,0.076

C[C@@H]1COCN1[C@@](C)(/C=C\[C@H]1Cc2ccccc2CS1)C(F)(F)F:

conformer,shape,energy above the lowest (eV)
1,C5-N6-C7-C8 180°; N6-C7-C9-C10 -49°; C9-C10-C11-C12 128°; N6-C7-C21-F22 174°,0.000
2,C5-N6-C7-C8 -180°; N6-C7-C9-C10 -48°; C9-C10-C11-C12 123°; N6-C7-C21-F22 -66°,0.001
3,C5-N6-C7-C8 64°; N6-C7-C9-C10 50°; C9-C10-C11-C12 106°; N6-C7-C21-F22 -166°,0.147
4,C5-N6-C7-C8 -53°; N6-C7-C9-C10 -97°; C9-C10-C11-C12 132°; N6-C7-C21-F22 175°,0.167
5,C5-N6-C7-C8 -54°; N6-C7-C9-C10 -161°; C9-C10-C11-C12 112°; N6-C7-C21-F22 175°,0.177

CO[C@@H]1CSC[C@@H]1COC[C@@]12CSCC[C@H]1N[C@@H]1NCCC[C@@H]12:

conformer,shape,energy above the lowest (eV)
1,C1-O2-C3-C4 -83°; C6-C7-C8-O9 -179°; C7-C8-O9-C10 171°; C8-O9-C10-C11 -173°; O9-C10-C11-C12 58°,0.000
2,C1-O2-C3-C4 -74°; C6-C7-C8-O9 64°; C7-C8-O9-C10 -175°; C8-O9-C10-C11 -179°; O9-C10-C11-C12 61°,0.042
3,C1-O2-C3-C4 -170°; C6-C7-C8-O9 154°; C7-C8-O9-C10 -173°; C8-O9-C10-C11 -75°; O9-C10-C11-C12 96°,0.133
4,C1-O2-C3-C4 -69°; C6-C7-C8-O9 64°; C7-C8-O9-C10 -161°; C8-O9-C10-C11 -75°; O9-C10-C11-C12 90°,0.138
5,C1-O2-C3-C4 -84°; C6-C7-C8-O9 -173°; C7-C8-O9-C10 -80°; C8-O9-C10-C11 169°; O9-C10-C11-C12 160°,0.146

CN(C)CCc1nnon1:

conformer,shape,energy above the lowest (eV)
1,C1-N2-C4-C5 -168°; N2-C4-C5-C6 52°; C4-C5-C6-N7 -99°,0.000
2,C1-N2-C4-C5 169°; N2-C4-C5-C6 -172°; C4-C5-C6-N7 66°,0.017
3,C1-N2-C4-C5 -62°; N2-C4-C5-C6 -177°; C4-C5-C6-N7 73°,0.058
4,C1-N2-C4-C5 172°; N2-C4-C5-C6 88°; C4-C5-C6-N7 54°,0.060
5,C1-N2-C4-C5 71°; N2-C4-C5-C6 -70°; C4-C5-C6-N7 -55°,0.077